## Conformers (calculated, isolated molecules, atoms numbered as in the SMILES, hydrogens last, from a machine-learned potential, ±0.4 kJ/mol)

### O=C=NCCc1ccccc1

| conformer | shape | ΔE (kJ/mol) |
| --- | --- | --- |
| 1 | C2-N3-C4-C5 -70°; N3-C4-C5-C6 64°; C4-C5-C6-C7 -97° | 0.00 |
| 2 | C2-N3-C4-C5 -141°; N3-C4-C5-C6 -179°; C4-C5-C6-C7 -90° | 4.77 |
| 3 | C2-N3-C4-C5 180°; N3-C4-C5-C6 -180°; C4-C5-C6-C7 -89° | 4.81 |

### CN(c1cccc2nc[nH]c12)[C@H]1CN[C@H]2Sc3[nH]cnc3[C@H]2C1

| conformer | shape | ΔE (kJ/mol) |
| --- | --- | --- |
| 1 | C1-N2-C3-C4 -18°; C1-N2-C12-C13 -74°; N2 on C12 equatorial; S16 on C15 axial; C21 on C22 equatorial | 0.00 |
| 2 | C1-N2-C3-C4 -56°; C1-N2-C12-C13 -176°; N2 on C12 equatorial; S16 on C15 axial; C21 on C22 equatorial | 8.10 |
| 3 | C1-N2-C3-C4 -63°; C1-N2-C12-C13 161°; hydrogen bond N10-H···N20 2.26 Å | 11.63 |